# Vibrations, calculated (isolated molecules, harmonic)

## NC(=O)C/N=C\CBr, C4H7BrN2O

Harmonic vibrations (cm^-1): 19, 41, 60, 175, 192, 290, 323, 445, 480, 528, 551, 599, 638, 700, 879, 899, 930, 998, 1007, 1057, 1110, 1193, 1235, 1256, 1345, 1398, 1413, 1447, 1493, 1600, 1708, 1772, 3034, 3086, 3118, 3128, 3191, 3594, 3742
Zero-point energy: 3.141 eV
Entropy at 298.15 K (vibrations below 60 cm^-1 counted as 60): 407.3 J/(mol K)
Rotational constants (GHz): 3.343, 0.500, 0.468

## C=C[C@@H]1C(=O)N[C@@H]1O, C5H7NO2

Harmonic vibrations (cm^-1): 73, 93, 168, 225, 353, 406, 424, 512, 527, 548, 661, 724, 792, 842, 938, 966, 969, 1019, 1044, 1104, 1141, 1165, 1200, 1294, 1300, 1335, 1352, 1392, 1457, 1460, 1685, 1857, 3092, 3121, 3149, 3163, 3245, 3617, 3775
Zero-point energy: 3.235 eV
Entropy at 298.15 K (vibrations below 60 cm^-1 counted as 60): 363.2 J/(mol K)
Rotational constants (GHz): 2.561, 2.324, 1.438